Calculated reaction energies (gas phase, 298.15 K, machine-learned potential, ±3 kJ/mol)

reaction	type	heat of reaction (kJ/mol)
CCC1CCCCS1 + chlorine (ClCl) -> CCC1CCCC(Cl)S1 + hydrogen chloride (Cl)	chlorination of a saturated carbon	-126
CCC1CCCCS1 + hydrogen peroxide (OO) -> CCC1CCCCS1=O + water (O)	oxidation of the sulfur atom with hydrogen peroxide	-222
CCC1CCCCS1 + chlorine (ClCl) -> CC(Cl)C1CCCCS1 + hydrogen chloride (Cl)	chlorination of a saturated carbon	-129
CCC1CCCCS1 + methane (C) -> ethane (CC) + CC1CCCCS1	exchange of groups with methane	10
CCC1CCCN1C(=O)C1CCCC1 + methane (C) -> methylcyclopentane (CC1CCCC1) + CCC1CCCN1C=O	exchange of groups with methane	34
CCC1CCCN1C(=O)C1CCCC1 + chlorine (ClCl) -> CCC1CCCN1C(=O)C1CCC(Cl)C1 + hydrogen chloride (Cl)	chlorination of a saturated carbon	-136
CCC1CCCN1C(=O)C1CCCC1 + chlorine (ClCl) -> CCC1(Cl)CCCN1C(=O)C1CCCC1 + hydrogen chloride (Cl)	chlorination of a saturated carbon	-137
CCC1CCCNC1 + chlorine (ClCl) -> CCC1CCCNC1Cl + hydrogen chloride (Cl)	chlorination of a saturated carbon	-154
CCC1CCCNC1 + methane (C) -> ethane (CC) + CC1CCCNC1	exchange of groups with methane	11
CCC1CCCNC1 + chlorine (ClCl) -> CCC1CCC(Cl)NC1 + hydrogen chloride (Cl)	chlorination of a saturated carbon	-156
CCC1CCCOC1 + methane (C) -> ethane (CC) + CC1CCCOC1	exchange of groups with methane	9
CCC1CCCOC1 + chlorine (ClCl) -> CC(Cl)C1CCCOC1 + hydrogen chloride (Cl)	chlorination of a saturated carbon	-130
CCC1CCCOC1 + chlorine (ClCl) -> CCC1CCCOC1Cl + hydrogen chloride (Cl)	chlorination of a saturated carbon	-139
CCC1CCCS1 + chlorine (ClCl) -> CCC1SCCC1Cl + hydrogen chloride (Cl)	chlorination of a saturated carbon	-129
CCC1CCCS1 + methane (C) -> ethane (CC) + CC1CCCS1	exchange of groups with methane	13
CCC1CCCS1 + hydrogen peroxide (OO) -> CCC1CCCS1=O + water (O)	oxidation of the sulfur atom with hydrogen peroxide	-216
CCC1CCCS1 + chlorine (ClCl) -> CCC1CCC(Cl)S1 + hydrogen chloride (Cl)	chlorination of a saturated carbon	-127
CCC1CCCSC1 + hydrogen peroxide (OO) -> CCC1CCCS(=O)C1 + water (O)	oxidation of the sulfur atom with hydrogen peroxide	-221
CCC1CCCSC1 + methane (C) -> ethane (CC) + CC1CCCSC1	exchange of groups with methane	9
CCC1CCCSC1 + chlorine (ClCl) -> CCC1CCCSC1Cl + hydrogen chloride (Cl)	chlorination of a saturated carbon	-127
CCC1CCCSC1 + chlorine (ClCl) -> CCC1(Cl)CCCSC1 + hydrogen chloride (Cl)	chlorination of a saturated carbon	-139
CCC1CCOCN1 + chlorine (ClCl) -> ClCCC1CCOCN1 + hydrogen chloride (Cl)	chlorination of a saturated carbon	-123
CCC1CCOCN1 + methane (C) -> ethane (CC) + CC1CCOCN1	exchange of groups with methane	10
CCC1CCOCN1 + chlorine (ClCl) -> CC(Cl)C1CCOCN1 + hydrogen chloride (Cl)	chlorination of a saturated carbon	-133
CCC1CNCC(CO)C1 -> C=C1CNCC(CC)C1 + water (O)	loss of water	32
CCC1CNCC(CO)C1 -> CCC1CNCC(C=O)C1 + hydrogen ([H][H])	loss of hydrogen from the alcohol	75
CCC1CNCC(CO)C1 + methane (C) -> CCC1CNCC(C)C1 + methanol (CO)	exchange of groups with methane	22
CCC1CNCC(CO)C1 + chlorine (ClCl) -> CCC1CNCC(Cl)(CO)C1 + hydrogen chloride (Cl)	chlorination of a saturated carbon	-144
CCC1CNCC2(C(C)=O)CCC2(SC)C1 + hydroxylamine (NO) -> CCC1CNCC2(C(C)=NO)CCC2(SC)C1 + water (O)	oxime formation	-35
CCC1CNCC2(C(C)=O)CCC2(SC)C1 + chlorine (ClCl) -> CCC1CNC(Cl)C2(C(C)=O)CCC2(SC)C1 + hydrogen chloride (Cl)	chlorination of a saturated carbon	-134
CCC1CNCC2(C(C)=O)CCC2(SC)C1 + hydrogen cyanide (C#N) -> CCC1CNCC2(C(C)(O)C#N)CCC2(SC)C1	addition of hydrogen cyanide to the carbonyl group	-40
CCC1CNCC2(C(C)=O)CCC2(SC)C1 + hydrogen ([H][H]) -> CCC1CNCC(C(C)=O)CCC(SC)C1	opening of the four-membered ring with hydrogen	-97